**Conformers, calculated (gas phase, atoms numbered as in the SMILES, hydrogens last, machine-learned potential, ±0.1 kcal/mol)**

**N#Cc1snnc1S(=O)(=O)Nc1cc(F)c(C#N)c(S(N)(=O)=O)c1**

| conformer | shape | relative energy (kcal/mol) |
| --- | --- | --- |
| 1 | N6-C7-S8-O9 -32°; C7-S8-N11-C12 86°; S8-N11-C12-C13 103°; C16-C19-S20-N21 -60°; C19-S20-N21-H27 -64°; hydrogen bond N21-H···N1 2.24 Å | 0.00 |
| 2 | N6-C7-S8-O9 -31°; C7-S8-N11-C12 56°; S8-N11-C12-C13 70°; C16-C19-S20-N21 56°; C19-S20-N21-H27 119° | 0.33 |
| 3 | N6-C7-S8-O9 -166°; C7-S8-N11-C12 -58°; S8-N11-C12-C13 -52°; C16-C19-S20-N21 58°; C19-S20-N21-H27 -104° | 0.38 |
| 4 | N6-C7-S8-O9 -15°; C7-S8-N11-C12 54°; S8-N11-C12-C13 40°; C16-C19-S20-N21 58°; C19-S20-N21-H27 120° | 0.98 |
| 5 | N6-C7-S8-O9 167°; C7-S8-N11-C12 54°; S8-N11-C12-C13 -147°; C16-C19-S20-N21 57°; C19-S20-N21-H27 -103° | 1.59 |

**CCCSCC(N)=O**

| conformer | shape | relative energy (kcal/mol) |
| --- | --- | --- |
| 1 | C1-C2-C3-S4 177°; C2-C3-S4-C5 65°; C3-S4-C5-C6 59°; S4-C5-C6-N7 44°; C5-C6-N7-H18 -176° | 0.00 |
| 2 | C1-C2-C3-S4 -179°; C2-C3-S4-C5 180°; C3-S4-C5-C6 -66°; S4-C5-C6-N7 -33°; C5-C6-N7-H18 11° | 0.33 |
| 3 | C1-C2-C3-S4 67°; C2-C3-S4-C5 70°; C3-S4-C5-C6 -82°; S4-C5-C6-N7 -34°; C5-C6-N7-H18 177° | 0.52 |
| 4 | C1-C2-C3-S4 64°; C2-C3-S4-C5 179°; C3-S4-C5-C6 67°; S4-C5-C6-N7 33°; C5-C6-N7-H18 -11° | 0.55 |
| 5 | C1-C2-C3-S4 63°; C2-C3-S4-C5 -94°; C3-S4-C5-C6 -62°; S4-C5-C6-N7 -38°; C5-C6-N7-H18 177° | 0.92 |